Computed geometry (gas phase, Å, at the energy minimum)

O[C@@H]1c2cnnnc2C[C@H]1F, C6H6FN3O

Rotational constants (GHz): 2.314, 0.881, 0.657

17
O[C@@H]1c2cnnnc2C[C@H]1F
C -0.145 -0.618 0.457
O -1.010 1.225 1.724
H -1.599 1.982 1.680
C -0.125 -1.672 1.335
C -0.874 0.690 0.432
H -0.087 0.341 -2.336
N 1.435 -1.797 -0.882
H 0.786 2.001 0.059
H 1.570 0.791 -1.914
C 0.008 1.505 -0.524
C 0.607 0.495 -1.507
H -1.853 0.556 -0.044
N 0.639 -2.748 1.080
F -0.728 2.486 -1.159
H -0.691 -1.700 2.255
N 1.386 -2.802 -0.005
C 0.679 -0.734 -0.650

C/N=C(\CS(C)(=O)=O)c1ccc([N+](=O)[O-])cc1, C10H12N2O4S

Rotational constants (GHz): 0.948, 0.204, 0.175

29
C/N=C(\CS(C)(=O)=O)c1ccc([N+](=O)[O-])cc1
O 2.294 3.368 4.116
O 1.435 -1.675 -1.659
H -2.973 -1.692 -0.917
C 0.496 1.829 2.801
H -1.821 -0.432 -1.889
H 1.598 0.391 -0.619
C 1.271 0.815 0.319
S 0.052 -1.829 -2.001
N -1.861 -0.931 0.764
O -0.666 -2.994 -1.580
N 2.668 2.961 3.026
C 1.746 2.109 2.265
H 0.221 2.239 3.759
C -2.865 -1.779 0.166
H 0.449 -2.548 -4.158
H -0.303 0.484 -1.805
C -0.960 -0.340 0.086
H -3.817 -1.561 0.645
C 2.153 1.612 1.040
C -0.836 -0.386 -1.428
H -2.607 -2.814 0.385
C 0.007 0.516 0.829
H 3.139 1.842 0.668
H 0.371 -0.768 -4.085
H -1.345 0.781 2.464
C -0.368 1.027 2.077
H -1.139 -1.744 -4.039
C -0.092 -1.694 -3.756
O 3.754 3.212 2.524

CN(c1ncc[nH]1)[C@@]1(S(N)(=O)=O)CC[C@@H](C#Cc2ccccc2)S1, C16H18N4O2S2

Rotational constants (GHz): 0.378, 0.144, 0.118

42
CN(c1ncc[nH]1)[C@@]1(S(N)(=O)=O)CC[C@@H](C#Cc2ccccc2)S1
C 0.068 -0.937 1.894
C 0.737 -2.641 0.308
H -0.186 -0.677 2.921
H -0.946 -2.837 1.666
H -3.326 -1.707 -5.478
C -1.730 0.367 -2.627
H 4.265 0.989 2.742
H -1.283 0.941 -1.823
N 3.946 0.079 2.445
O 2.005 0.863 3.778
H 2.045 2.269 -0.553
C -0.771 -1.662 -1.656
H -2.612 2.066 -3.580
H 4.607 -0.665 2.610
S 2.256 -1.628 0.442
H 3.089 0.854 -0.342
C -2.132 -1.765 -3.702
H 1.059 -3.670 0.155
N -0.107 2.116 2.371
N -0.557 2.133 0.202
O 2.495 -1.563 3.648
C 0.069 -2.440 1.668
C -1.274 2.830 2.226
H 0.657 -2.944 2.432
H 0.430 1.931 3.205
C 2.059 1.198 -0.373
C 0.273 1.718 1.133
C -2.880 -1.128 -4.682
H 1.534 0.695 -1.187
N 1.433 0.968 0.927
H -3.635 0.747 -5.407
H -1.797 3.252 3.064
H -2.347 3.306 0.368
H -1.991 -2.836 -3.728
H -0.666 -0.469 1.237
C -2.479 0.994 -3.614
S 2.459 -0.277 3.029
C -0.091 -2.170 -0.794
C 1.454 -0.372 1.501
C -1.526 2.841 0.885
C -1.552 -1.021 -2.669
C -3.054 0.252 -4.642

CN(c1ncc[nH]1)[C@@]1(S(N)(=O)=O)CC[C@H](C#Cc2ccccc2)S1, C16H18N4O2S2

Rotational constants (GHz): 0.433, 0.113, 0.107

42
CN(c1ncc[nH]1)[C@@]1(S(N)(=O)=O)CC[C@H](C#Cc2ccccc2)S1
N -4.468 0.169 0.337
C 2.454 -0.703 1.504
C 4.141 0.553 0.268
C 5.432 1.050 0.145
C 6.376 0.804 1.137
H -0.266 -2.394 2.067
H -2.604 -2.504 -1.946
H -1.157 -0.640 -4.076
C -1.006 0.481 0.467
N -2.675 -0.595 -1.097
N -3.609 1.615 -1.107
N -0.608 -0.954 -3.291
H -0.754 0.165 2.602
H -0.005 0.899 0.354
C -1.280 -0.457 -0.720
C -4.585 2.294 -0.419
H 5.700 1.629 -0.727
H 7.380 1.192 1.037
C -3.251 -1.921 -1.296
C -1.052 -0.388 1.712
C -5.114 1.383 0.452
H -1.721 1.298 0.497
H 6.759 -0.136 3.029
C 4.739 -0.443 2.390
C -0.075 -1.531 1.432
S -0.408 0.231 -2.175
S -0.481 -2.042 -0.285
H -5.915 1.527 1.154
H 0.273 -1.374 -3.550
H -3.404 -2.459 -0.361
H -4.212 -1.787 -1.787
H 3.399 0.733 -0.498
H -2.973 1.948 -1.816
O 0.985 0.364 -1.888
C 1.316 -1.110 1.522
H 4.461 -1.024 3.257
O -1.163 1.371 -2.617
C 6.027 0.057 2.258
H -4.812 3.326 -0.611
C -3.573 0.354 -0.605
H -2.057 -0.786 1.857
C 3.787 -0.197 1.396

COc1ccc2c(N(C)C)nccc2c1C(C)(C)C, C16H22N2O

Rotational constants (GHz): 0.645, 0.268, 0.205

41
COc1ccc2c(N(C)C)nccc2c1C(C)(C)C
C -0.109 1.529 -1.252
C -0.444 1.243 0.081
H -2.549 2.185 -1.303
C 2.107 -2.249 1.511
C -2.793 3.035 -0.674
C 2.026 -1.148 -3.515
C -1.157 2.200 0.885
H 3.023 -1.958 0.996
H -1.016 -3.216 0.311
C 0.986 -0.618 -1.429
C 0.001 0.028 0.669
H 2.642 -0.250 -3.578
H 1.119 -1.010 -4.106
H 0.711 -3.569 -1.326
C -0.182 -0.048 2.084
H -0.070 -3.873 1.645
H -1.238 4.650 1.801
H -0.377 2.484 -1.677
C 1.411 -3.456 -0.500
H 1.928 -1.521 2.295
H -2.325 5.276 0.545
H -3.721 2.810 -0.134
H -0.845 -2.298 1.793
C -0.749 0.989 2.763
C -0.321 -2.956 1.110
N -1.704 3.327 0.253
H -2.931 4.152 1.784
C 0.653 -0.982 -0.123
H 2.584 -1.992 -3.906
H 1.437 -4.398 0.052
H -0.829 0.947 3.842
C 0.963 -2.366 0.489
H 0.162 -0.889 2.656
H -2.967 3.903 -1.309
C -2.074 4.408 1.153
O 1.727 -1.483 -2.175
H 2.400 -3.274 -0.906
N -1.275 2.101 2.186
H 2.278 -3.221 1.978
C 0.613 0.627 -1.981
H 0.907 0.880 -2.987

CC(=O)[C@@H](C)Oc1nc(N(C)c2ccsn2)c[nH]1, C11H14N4O2S

Rotational constants (GHz): 1.026, 0.173, 0.157

32
CC(=O)[C@@H](C)Oc1nc(N(C)c2ccsn2)c[nH]1
C -2.201 1.398 2.080
H -2.214 2.400 2.499
C -1.232 -0.946 2.655
H 3.677 1.608 -2.557
N 1.436 0.295 -1.471
C 2.275 0.928 -0.467
C -1.189 0.570 2.821
C -1.156 -1.074 0.332
H -3.190 0.944 2.138
N -1.597 -1.479 -0.869
H -2.428 -2.011 -1.042
C 3.111 1.031 -4.563
S 1.818 0.140 -5.207
C 0.275 -0.368 -1.076
O -0.391 1.042 3.597
C 1.810 0.393 -2.786
C 2.987 1.097 -3.207
H 3.885 1.459 -5.178
O -1.867 -1.349 1.433
H 1.842 0.739 0.507
H -1.586 -1.293 4.732
H -0.204 -1.303 2.662
H -1.922 1.445 1.028
N 1.099 -0.162 -3.756
N -0.040 -0.402 0.273
H -3.064 -1.184 3.761
H -0.770 -1.212 -2.862
H 3.283 0.514 -0.495
H 2.327 2.005 -0.628
H -2.062 -2.639 3.679
C -0.672 -1.027 -1.814
C -2.041 -1.557 3.780